## Calculated bond dissociation enthalpies of N#CC1CCCSCSC1(S)C#Cc1cccnc1 (gas phase, 298.15 K, ±3 kJ/mol)

bond: radicals formed | bond dissociation enthalpy (kJ/mol)
C-S: N#CC1CCCSCS[C]1C#Cc1cccnc1 + [SH] (sulfanyl radical) | 221.4
C-H: N#CC1CCCS[CH]SC1(S)C#Cc1cccnc1 + [H] (hydrogen atom) | 358.6
S-H: N#CC1CCCSCSC1([S])C#Cc1cccnc1 + [H] (hydrogen atom) | 363.9
C-H: N#C[C]1CCCSCSC1(S)C#Cc1cccnc1 + [H] (hydrogen atom) | 368.3
C-H: N#CC1CC[CH]SCSC1(S)C#Cc1cccnc1 + [H] (hydrogen atom) | 396.6
C-H: N#CC1[CH]CCSCSC1(S)C#Cc1cccnc1 + [H] (hydrogen atom) | 406.8
C-H: N#CC1C[CH]CSCSC1(S)C#Cc1cccnc1 + [H] (hydrogen atom) | 407.8
C-H: N#CC1CCCSCSC1(S)C#Cc1cc[c]nc1 + [H] (hydrogen atom) | 450.9
C-H: N#CC1CCCSCSC1(S)C#Cc1[c]nccc1 + [H] (hydrogen atom) | 454.5
C-C: N#CC1CCCSCS[C]1S + [C]#Cc1cccnc1 | 454.8
C-C: [C]#N + SC1(C#Cc2cccnc2)[CH]CCCSCS1 | 464.1
C-H: N#CC1CCCSCSC1(S)C#Cc1c[c]cnc1 + [H] (hydrogen atom) | 474.0
C-H: N#CC1CCCSCSC1(S)C#Cc1[c]ccnc1 + [H] (hydrogen atom) | 474.5
C-C: [C]#CC1(S)SCSCCCC1C#N + [c]1cccnc1 | 588.2